Calculated geometry (gas phase, Å, at the energy minimum):

15
C2H8N2O2Si
H -1.851 -0.568 -0.172
H -1.055 1.517 2.055
H -2.326 2.098 0.118
H -0.323 0.044 -2.019
H -0.113 -1.917 0.026
H 0.599 -0.879 2.003
C 0.194 -0.865 -0.002
C 1.132 -0.752 -1.217
Si -1.044 1.531 0.582
N -0.992 -0.041 -0.177
H 1.921 -0.693 1.042
O 2.275 -1.120 -1.178
O 0.561 -0.251 -2.309
H 0.077 2.342 0.088
N 0.946 -0.445 1.160

Structure: N[C@@H](N[SiH3])C(=O)O

30
C10H7BrFN7O4
C 0.397 1.510 1.149
N -0.955 0.260 -0.784
F -1.325 -0.058 -2.963
H 3.309 4.349 0.303
C -1.878 -1.241 0.838
C -2.286 -1.596 -1.495
H 2.559 0.801 -1.466
O -0.544 0.588 1.457
H -4.741 -4.078 1.150
N 3.986 2.683 -0.765
C 3.188 3.320 -0.009
O 1.475 -1.196 0.783
C -1.116 -0.127 0.463
Br -1.940 -1.688 2.666
C 2.073 0.458 -0.566
N -4.238 -3.223 0.991
H 1.581 -2.151 0.773
O -3.180 -4.158 -0.775
N 1.309 3.442 1.361
H -2.704 -2.173 -2.304
C -3.311 -3.238 0.007
N 2.072 -0.813 -0.416
C 1.516 1.449 0.343
O 5.035 3.518 -1.144
N 2.045 2.704 0.503
H 5.581 2.940 -1.681
N 0.305 2.718 1.744
H -4.206 -2.539 1.723
C -2.481 -1.987 -0.169
C -1.526 -0.471 -1.717

Structure: NC(=O)c1cc(F)nc(Oc2nnn(/C=N/O)c2/C=N\O)c1Br